Relaxed molecules, calculated positions (Å). Atoms in the order of the SMILES, hydrogens last

# CCO/C=C/C(F)F

Angles: C1–C2–O3 108°, C2–O3–C4 116°, O3–C4–C5 128°, C4–C5–C6 119°, C5–C6–F7 111°, C5–C6–F8 111°, F7–C6–F8 106°

C4=C5 E: O3 and C6 on opposite sides

atom x y z
C1 1.627 1.962 1.345
C2 0.651 1.171 0.512
O3 0.889 -0.213 0.760
C4 0.094 -1.074 0.107
C5 -0.892 -0.793 -0.749
C6 -1.657 -1.899 -1.359
F7 -1.584 -1.849 -2.721
F8 -2.984 -1.795 -1.056
H9 1.471 3.026 1.182
H10 1.486 1.748 2.401
H11 2.650 1.715 1.071
H12 0.783 1.368 -0.555
H13 -0.383 1.406 0.778
H14 0.345 -2.096 0.357
H15 -1.178 0.209 -1.030
H16 -1.319 -2.885 -1.042

# COC(=O)/N=C\C=C\[C@@H]1CO1

Angles: C1–O2–C3 114°, O2–C3–O4 125°, O2–C3–N5 110°, O4–C3–N5 125°, C3–N5–C6 119°, N5–C6–C7 127°, C6–C7–C8 121°, C7–C8–C9 124°, C8–C9–C10 120°, C8–C9–O11 115°, C10–C9–O11 59°, C9–C10–O11 59°, C9–O11–C10 62°

N5=C6 Z: C3 and C7 on the same side
C7=C8 E: C6 and C9 on opposite sides

atom x y z
C1 -3.604 -0.699 1.783
O2 -2.544 0.259 1.876
C3 -1.333 -0.285 2.033
O4 -1.111 -1.468 2.073
N5 -0.379 0.721 2.232
C6 0.478 0.954 1.316
C7 0.558 0.320 0.007
C8 1.515 0.666 -0.863
C9 1.672 0.050 -2.187
C10 3.003 -0.094 -2.787
O11 2.119 0.930 -3.228
H12 -3.455 -1.351 0.927
H13 -3.647 -1.300 2.686
H14 -4.509 -0.115 1.667
H15 1.230 1.709 1.534
H16 -0.163 -0.449 -0.239
H17 2.234 1.437 -0.608
H18 0.897 -0.644 -2.491
H19 3.868 0.253 -2.234
H20 3.174 -0.894 -3.495